Reaction enthalpies from bond strengths (calculated, gas phase, 298.15 K, bond dissociation enthalpies in kcal/mol, ±0.6 kcal/mol)

CCc1cnccc1C(=O)OC + Cl → COC(=O)Cl + CCc1cccnc1; broken C-C in CCc1cnccc1C(=O)OC 104.2, Cl-H in Cl 103.0; formed C-Cl in COC(=O)Cl 86.0, C-H in CCc1cccnc1 111.7; ΔH 207.2 - 197.7 = 9.5 kcal/mol